# Bond lengths and angles, computed (isolated molecules, atoms numbered as in the SMILES, hydrogens last)

## NN(C(=O)C/C=N\OC(F)(F)F)c1[nH]nnc1C=O

bond: length (Å)
N1-N2: 1.407
N2-C3: 1.379
C3=O4: 1.218
C3-C5: 1.509
C5-C6: 1.493
C6=N7: 1.273
N7-O8: 1.423
O8-C9: 1.363
C9-F10: 1.322
C9-F11: 1.324
C9-F12: 1.324
N2-C13: 1.387
C13:N14: 1.343
N14:N15: 1.353
N15:N16: 1.288
N16:C17: 1.370
C17-C18: 1.454
C18=O19: 1.218
C17:C13: 1.391
N1-H20: 1.014
N1-H21: 1.019
C5-H22: 1.089
C5-H23: 1.091
C6-H24: 1.081
N14-H25: 1.009
C18-H26: 1.098

angle: value (degrees)
N1-N2-C3: 118.5
N1-N2-C13: 119.7
C3-N2-C13: 121.7
N2-C3-O4: 121.1
N2-C3-C5: 115.7
O4-C3-C5: 123.2
C3-C5-C6: 111.1
C5-C6-N7: 125.3
C6-N7-O8: 109.2
N7-O8-C9: 108.7
O8-C9-F10: 106.1
O8-C9-F11: 112.3
O8-C9-F12: 112.4
F10-C9-F11: 108.9

## NN(C(=O)CS(=O)(=O)Nc1ncsn1)c1cccs1

bond: length (Å)
N1-N2: 1.400
N2-C3: 1.366
C3=O4: 1.219
C3-C5: 1.509
C5-S6: 1.779
S6=O7: 1.428
S6=O8: 1.417
S6-N9: 1.646
N9-C10: 1.385
C10:N11: 1.367
N11:C12: 1.306
C12:S13: 1.702
S13:N14: 1.647
N2-C15: 1.404
C15:C16: 1.372
C16:C17: 1.420
C17:C18: 1.362
C18:S19: 1.716
N14:C10: 1.310
S19:C15: 1.727
N1-H20: 1.012
N1-H21: 1.015
C5-H22: 1.085
C5-H23: 1.087
N9-H24: 1.009
C12-H25: 1.078
C16-H26: 1.078
C17-H27: 1.079
C18-H28: 1.077

angle: value (degrees)
N1-N2-C3: 118.6
N1-N2-C15: 118.7
C3-N2-C15: 122.3
N2-C3-O4: 121.8
N2-C3-C5: 116.9
O4-C3-C5: 121.3
C3-C5-S6: 109.5
C5-S6-O7: 108.8
C5-S6-O8: 107.6
C5-S6-N9: 104.4
O7-S6-O8: 121.8
O7-S6-N9: 103.6
O8-S6-N9: 109.3
S6-N9-C10: 125.1

## NN(C(=O)O)c1ncns1

bond: length (Å)
N1-N2: 1.403
N2-C3: 1.416
C3=O4: 1.199
C3-O5: 1.319
N2-C6: 1.364
C6:N7: 1.312
N7:C8: 1.369
C8:N9: 1.304
N9:S10: 1.660
S10:C6: 1.715
N1-H11: 1.014
N1-H12: 1.014
O5-H13: 0.986
C8-H14: 1.079

angle: value (degrees)
N1-N2-C3: 119.1
N1-N2-C6: 114.6
C3-N2-C6: 126.3
N2-C3-O4: 119.5
N2-C3-O5: 115.7
O4-C3-O5: 124.8
N2-C6-N7: 124.4
N2-C6-S10: 122.9
N7-C6-S10: 112.6
C6-N7-C8: 107.8
N7-C8-N9: 119.8
C8-N9-S10: 108.0
N9-S10-C6: 91.7